# Reaction energies, computed (gas phase, 298.15 K, from a machine-learned potential, ±0.03 eV)

reaction,type,ΔH (eV),Gibbs energy of reaction (eV),log10 K
CCCC(=O)NCCc1ccccc1 + methane (C) = CCCC(=O)NCC + toluene (Cc1ccccc1),exchange of groups with methane,0.192,0.027,-0.5
CCCC(=O)NCCc1ccccc1 + chlorine (ClCl) = CCCC(=O)NCCc1cccc(Cl)c1 + hydrogen chloride (Cl),chlorination of the aromatic ring,-1.257,-1.235,20.9
N#CC(N)CC(F)F + water (O) = NC(=O)C(N)CC(F)F,addition of water to the C≡N bond,-0.919,-0.412,7.0
N#CC(N)CC(F)F + methane (C) = acetonitrile (CC#N) + NCCC(F)F,exchange of groups with methane,0.043,-0.012,0.2
CC(=O)OC(C)c1ccc(F)cc1 + nitric acid (O[N+](=O)[O-]) = CC(=O)OC(C)c1ccc(F)c([N+](=O)[O-])c1 + water (O),nitration of the aromatic ring with nitric acid,-1.022,-0.952,16.1
CC(=O)OC(C)c1ccc(F)cc1 + chlorine (ClCl) = CC(=O)OC(C)c1ccc(F)cc1Cl + hydrogen chloride (Cl),chlorination of the aromatic ring,-1.230,-1.197,20.2
CC(C)(C)C1COC(C2CC2)C1 + chlorine (ClCl) = CC(C)(C)C1COC(C2(Cl)CC2)C1 + hydrogen chloride (Cl),chlorination of a saturated carbon,-1.324,-1.302,22.0
CC(C)(C)C1COC(C2CC2)C1 + hydrogen ([H][H]) = CCCC1CC(C(C)(C)C)CO1,opening of the three-membered ring with hydrogen,-1.561,-1.246,21.1
NCc1cncc(C(N)=O)c1 + nitric acid (O[N+](=O)[O-]) = NCc1cncc(C(N)=O)c1[N+](=O)[O-] + water (O),nitration of the aromatic ring with nitric acid,-1.008,-0.929,15.7
NCc1cncc(C(N)=O)c1 + water (O) = ammonia (N) + NCc1cncc(C(=O)O)c1,hydrolysis of the C(=O)-N bond,0.011,0.016,-0.3
C=CC1CC(=O)N(C(C)(C)C)C1 + chlorine (ClCl) = C=CC1CN(C(C)(C)C)C(=O)C1Cl + hydrogen chloride (Cl),chlorination of a saturated carbon,-1.191,-1.160,19.6
C=CC1CC(=O)N(C(C)(C)C)C1 + water (O) = CC(O)C1CC(=O)N(C(C)(C)C)C1,addition of water to the C=C bond,-0.560,-0.067,1.1
COC(=O)c1ccc2nc(F)[nH]c2c1 + nitric acid (O[N+](=O)[O-]) = COC(=O)c1cc([N+](=O)[O-])c2nc(F)[nH]c2c1 + water (O),nitration of the aromatic ring with nitric acid,-1.052,-0.994,16.8
COC(=O)c1ccc2nc(F)[nH]c2c1 + chlorine (ClCl) = COC(=O)c1cc2[nH]c(F)nc2cc1Cl + hydrogen chloride (Cl),chlorination of the aromatic ring,-0.984,-0.963,16.3
CC1CCN(CN)C1 + chlorine (ClCl) = CC1(Cl)CCN(CN)C1 + hydrogen chloride (Cl),chlorination of a saturated carbon,-1.412,-1.373,23.2
CC1CCN(CN)C1 + chlorine (ClCl) = NCN1CCC(CCl)C1 + hydrogen chloride (Cl),chlorination of a saturated carbon,-1.285,-1.255,21.2
O=C(C=CCCl)CC(F)(F)F + hydrogen bromide (Br) = O=C(CC(Br)CCl)CC(F)(F)F,addition of hydrogen bromide to the C=C bond,-0.732,-0.246,4.2
O=C(C=CCCl)CC(F)(F)F + water (O) = OC(O)(C=CCCl)CC(F)(F)F,hydration of the carbonyl group,-0.191,0.324,-5.5
N#Cc1ccc(-c2cccc(CS)c2)cc1 + chlorine (ClCl) = N#Cc1ccc(-c2cccc(CS)c2Cl)cc1 + hydrogen chloride (Cl),chlorination of the aromatic ring,-1.194,-1.151,19.5
N#Cc1ccc(-c2cccc(CS)c2)cc1 + water (O) = NC(=O)c1ccc(-c2cccc(CS)c2)cc1,addition of water to the C≡N bond,-0.755,-0.257,4.4
OCCc1nnc[nH]1 + chlorine (ClCl) = OCC(Cl)c1nnc[nH]1 + hydrogen chloride (Cl),chlorination of a saturated carbon,-1.255,-1.225,20.7
OCCc1nnc[nH]1 = O=CCc1nnc[nH]1 + hydrogen ([H][H]),loss of hydrogen from the alcohol,0.820,0.428,-7.2
CCC1CC(CC)C(=O)O1 + methane (C) = ethane (CC) + CCC1CC(C)OC1=O,exchange of groups with methane,0.112,0.077,-1.3
CCC1CC(CC)C(=O)O1 + chlorine (ClCl) = CCC1CC(C(C)Cl)C(=O)O1 + hydrogen chloride (Cl),chlorination of a saturated carbon,-1.342,-1.306,22.1